## Proton affinities, computed (gas phase, 298.15 K, machine-learned potential, ±0.6 kcal/mol)

### OCc1cccc(C(O)C23CCCCC2SCS3)c1

ion formed: atom; proton affinity (kcal/mol)
OCc1cccc(C([OH2+])C23CCCCC2SCS3)c1: O; 209.1
OCc1cccc(C(O)C23CCCCC2SC[SH+]3)c1: S; 208.9
OCc1cccc(C(O)C23CCCCC2[SH+]CS3)c1: S; 208.3
OC(c1cccc(C[OH2+])c1)C12CCCCC1SCS2: O; 202.8

### OCc1cccc2cc(F)cc(C(F)(F)F)c12

[OH2+]Cc1cccc2cc(F)cc(C(F)(F)F)c12: O; 196.5

### OCc1cccc2cc(S)c3ncsc3c12

OCc1cccc2cc(S)c3[nH+]csc3c12: N; 223.3
OCc1cccc2cc([SH2+])c3ncsc3c12: S; 197.3
[OH2+]Cc1cccc2cc(S)c3ncsc3c12: O; 194.4